**Computed acidities (gas phase, 298.15 K, from a machine-learned potential, ±2 kJ/mol)**

C#CC1CCC(S(C)(=O)=O)C(O)C1

ion formed: atom, deprotonation enthalpy (kJ/mol)
C#CC1CCC(S(C)(=O)=O)C([O-])C1: O, 1489
C#CC1CCC(S([CH2-])(=O)=O)C(O)C1: C, 1491
C#CC1CC[C-](S(C)(=O)=O)C(O)C1: C, 1506
[C-]#CC1CCC(S(C)(=O)=O)C(O)C1: C, 1525

C#CC1CCC(c2ccccc2)C(C(=O)O)C1

C#CC1CCC(c2ccccc2)C(C(=O)[O-])C1: O, 1419
C#CC1CCC(c2ccccc2)[C-](C(=O)O)C1: C, 1524
[C-]#CC1CCC(c2ccccc2)C(C(=O)O)C1: C, 1555

C=CC1CC(C)CCC1C(C)=O

C=CC1CC(C)CCC1C([CH2-])=O: C, 1526
C=CC1CC(C)CC[C-]1C(C)=O: C, 1530

C=CC1CC(N(C)C)CCC1C(C)=O

C=CC1CC(N(C)C)CCC1C([CH2-])=O: C, 1515
C=CC1CC(N(C)C)CC[C-]1C(C)=O: C, 1528

C=CC1CCC(C(=O)O)C(C(=O)O)C1

C=CC1CCC(C(=O)O)C(C(=O)[O-])C1: O, 1354
C=CC1CCC(C(=O)O)[C-](C(=O)O)C1: C, 1466
C=CC1CC[C-](C(=O)O)C(C(=O)O)C1: C, 1499